Acidities, computed (gas phase, 298.15 K, machine-learned potential, ±0.02 eV):

C=Cc1nc(CN)cs1:

ion formed: atom, deprotonation enthalpy (eV)
- C=Cc1nc(C[NH-])cs1: N, 17.002

C=Cc1nc(CO)cs1:

- C=Cc1nc(C[O-])cs1: O, 15.933

C=Cc1nc(O)cs1:

- C=Cc1nc([O-])cs1: O, 14.960

CC(=O)c1csc(C)n1:

- [CH2-]C(=O)c1csc(C)n1: C, 15.736

CC(=O)c1csc(F)n1:

- [CH2-]C(=O)c1csc(F)n1: C, 15.505

CC(=O)c1csc(N)n1:

- CC(=O)c1csc([NH-])n1: N, 14.998
- [CH2-]C(=O)c1csc(N)n1: C, 15.773